## Ladder of single atoms of Al and O, Al8O8, computed

Start (Å):
Al (0.02, 1.76, 0.01); Al (0.02, 3.62, 0.01); Al (0.08, 5.30, -0.00); Al (-0.03, 7.12, 0.12); Al (-0.10, 8.80, -0.04); Al (0.07, 10.69, -0.05); O (3.74, -0.09, -0.07); O (3.69, 1.81, -0.02); O (3.74, 3.64, -0.02); O (3.82, 5.28, 0.14); O (3.65, 6.99, 0.01); O (3.72, 8.94, 0.05); O (3.64, 10.67, 0.15); Al (1.85, 2.11, 0.01); O (1.85, 5.54, -0.04); Al (1.77, 9.17, -0.01)

Relaxed: Al8O6 and O2 (oxygen)
Energy released: 56.1 eV, ±2%

Relaxed positions (Å):
Al 0.18 0.99 -0.77
Al -0.55 1.49 1.53
Al 1.22 3.37 0.34
Al 0.97 6.61 -0.43
Al -0.85 8.45 -1.14
Al 4.41 11.66 -1.04
O 2.92 2.54 0.24
O 2.44 2.88 1.69
O 5.26 4.67 1.34
O 4.43 5.41 0.87
O 2.27 7.71 -0.47
O 3.19 10.49 -0.97
O 0.35 9.66 -1.21
Al 2.19 1.07 1.19
O 1.10 4.99 -0.05
Al 1.99 9.34 -0.89

Heated to 2200 K, 1.5 ps at each temperature: 2 Al4O3 and O2

---

## Ladder of single atoms of C, H and S, C7H2S8

Start (Å):
C (0.04, -0.06, 0.01); S (0.00, 1.47, 0.01); C (-0.02, 2.95, -0.01); S (-0.05, 4.24, 0.00); S (0.03, 5.72, 0.02); S (-0.02, 7.14, -0.01); C (0.03, 8.66, -0.05); S (3.09, 0.05, -0.03); C (3.07, 1.49, -0.04); C (2.91, 2.94, -0.05); H (2.96, 4.43, -0.08); H (3.10, 5.74, -0.04); C (2.93, 7.23, 0.06); S (3.13, 8.63, -0.04); S (1.51, 1.54, -0.03); C (1.36, 4.46, -0.01); S (1.57, 7.28, 0.07)

Relaxed: C6H2S7 and CS
Energy released: 6921 kJ/mol, ±2%

Relaxed positions (Å):
C (1.83, 0.21, 0.01); S (0.30, 0.97, 0.15); C (0.61, 2.65, 0.05); S (-0.81, 3.54, 0.21); S (-1.35, 6.29, 0.18); S (-4.57, 9.91, -0.24); C (-3.48, 8.83, -0.28); S (4.63, -0.32, -0.29); C (5.95, 0.71, -0.39); C (6.92, 1.44, -0.46); H (7.77, 2.07, -0.52); H (1.45, 6.65, 0.66); C (1.31, 7.71, 0.42); S (2.49, 8.81, 0.44); S (3.13, 1.17, -0.18); C (-0.20, 5.14, 0.04); S (-0.30, 8.13, -0.02)

Heated to 2200 K, 1.5 ps at each temperature: C4HS4, CS2 (carbon disulfide), CHS and CS

---

## Snake of single atoms of O and P, P8O4

Start (Å):
O -0.03 0.02 -0.01
P 0.77 1.34 -0.10
P 2.13 2.10 0.06
P 3.16 1.09 -0.03
P 4.12 -0.27 -0.00
P 4.91 -1.44 0.04
P 6.37 -1.87 -0.01
O 7.32 -0.83 0.00
P 8.08 0.44 -0.10
P 8.99 1.57 -0.06
O 10.32 1.92 -0.07
O 11.32 0.80 0.12

Relaxed: P8O4
Energy released: 61.2 eV, ±2%

---

## Star of single atoms of Si, Si21

Start (Å):
Si (-0.02, 7.20, 0.05); Si (-0.68, 5.19, -0.02); Si (-1.40, 3.20, -0.03); Si (-1.92, 1.25, -0.05); Si (-2.52, -0.76, -0.01); Si (-3.08, -2.62, 0.08); Si (-3.82, -4.58, 0.03); Si (-1.86, -4.10, -0.01); Si (-0.17, -2.79, -0.07); Si (1.47, -1.61, -0.01); Si (3.12, -0.42, -0.08); Si (4.70, 0.82, -0.05); Si (6.51, 2.14, -0.03); Si (3.10, 2.18, -0.02); Si (1.00, 2.14, 0.00); Si (-3.03, 2.22, 0.10); Si (-5.19, 2.17, -0.04); Si (-4.71, 0.76, 0.00); Si (1.92, -4.09, -0.00); Si (3.53, -5.18, -0.04); Si (3.13, -2.64, 0.05)

Relaxed: Si21
Energy released: 1030 kcal/mol, ±2%